Isomers (computed, gas phase, 298.15 K, machine-learned potential, ±0.3 kcal/mol):

C14H13NO2

isomer	relative enthalpy (kcal/mol)
C=C(C)CC(=O)/C=C(\O)c1ccc(C#N)cc1	0.0
C=C(C)CC(=O)/C=C(/O)c1ccc(C#N)cc1	13.8

C13H12F3N3OS

isomer	relative enthalpy (kcal/mol)
FC(F)(F)Sc1ncccc1OCC/C=C\n1cccn1	0.0
FC(F)(F)Sc1ncccc1OCC/C=C/n1cccn1	1.3